Vibrations of COC/C=C(/O)CC(C)C, C8H16O2, calculated (gas phase, harmonic)

Frequencies (harmonic, cm-1): 29, 39, 68, 100, 148, 172, 226, 234, 254, 266, 343, 366, 392, 412, 440, 452, 491, 551, 635, 816, 840, 868, 903, 935, 940, 970, 978, 1011, 1100, 1118, 1152, 1157, 1184, 1201, 1211, 1223, 1246, 1282, 1309, 1327, 1374, 1377, 1390, 1408, 1422, 1445, 1475, 1481, 1495, 1496, 1500, 1508, 1510, 1517, 1519, 1731, 2992, 3021, 3024, 3026, 3042, 3046, 3056, 3090, 3096, 3098, 3106, 3113, 3116, 3130, 3140, 3821
Zero-point energy: 610 kJ/mol
Entropy at 298.15 K (vibrations below 60 cm^-1 counted as 60): 457.3 J/(mol K)
Rotational constants (GHz): 1.866, 0.691, 0.628